Bond strengths (computed, isolated molecules, 298.15 K, from a machine-learned potential, ±0.5 kcal/mol)

OCC1CN(c2ccccc2)CCO1:

| bond | radicals formed | bond dissociation enthalpy (kcal/mol) |
| --- | --- | --- |
| C-O | [OH] (hydroxyl radical) + [CH2]C1CN(c2ccccc2)CCO1 | 96.1 |
| C-C | [CH2]O + [CH]1CN(c2ccccc2)CCO1 | 87.3 |
| C-N | OCC1C[N]CCO1 + [c]1ccccc1 (phenyl radical) | 95.1 |
| O-H | [O]CC1CN(c2ccccc2)CCO1 + [H] (hydrogen atom) | 106.4 |
| C-H | O[CH]C1CN(c2ccccc2)CCO1 + [H] (hydrogen atom) | 95.2 |
| C-H | OC[C]1CN(c2ccccc2)CCO1 + [H] (hydrogen atom) | 96.8 |
| C-H | OCC1[CH]N(c2ccccc2)CCO1 + [H] (hydrogen atom) | 91.1 |
| C-H | OCC1CN(c2[c]cccc2)CCO1 + [H] (hydrogen atom) | 111.3 |
| C-H | OCC1CN(c2c[c]ccc2)CCO1 + [H] (hydrogen atom) | 112.2 |
| C-H | OCC1CN(c2cc[c]cc2)CCO1 + [H] (hydrogen atom) | 113.5 |
| C-H | OCC1CN(c2ccccc2)[CH]CO1 + [H] (hydrogen atom) | 91.3 |
| C-H | OCC1CN(c2ccccc2)C[CH]O1 + [H] (hydrogen atom) | 97.6 |

C=COC(C=CC(N)=O)CC#N:

| bond | radicals formed | bond dissociation enthalpy (kcal/mol) |
| --- | --- | --- |
| C-O | [CH]=C (vinyl radical) + N#CCC([O])C=CC(N)=O | 101.5 |
| C-O | C=C[O] + N#CC[CH]C=CC(N)=O | 51.2 |
| C-C | C=CO[CH]CC#N + [CH]=CC(N)=O | 99.7 |
| C-C | [CH]=CC(CC#N)OC=C + N[C]=O | 100.4 |
| C-N | C=COC(C=C[C]=O)CC#N + [NH2] (amino radical) | 99.9 |
| C-C | C=CO[CH]C=CC(N)=O + [CH2]C#N | 63.5 |
| C-C | [CH2]C(C=CC(N)=O)OC=C + [C]#N | 121.4 |
| C-H | [CH]=COC(C=CC(N)=O)CC#N + [H] (hydrogen atom) | 112.6 |
| C-H | C=[C]OC(C=CC(N)=O)CC#N + [H] (hydrogen atom) | 109.4 |
| C-H | C=CO[C](C=CC(N)=O)CC#N + [H] (hydrogen atom) | 82.9 |
| C-H | C=COC([C]=CC(N)=O)CC#N + [H] (hydrogen atom) | 110.0 |
| C-H | C=COC(C=[C]C(N)=O)CC#N + [H] (hydrogen atom) | 108.4 |
| N-H | C=COC(C=CC([NH])=O)CC#N + [H] (hydrogen atom) | 112.9 |
| C-H | C=COC([CH]C#N)C=CC(N)=O + [H] (hydrogen atom) | 94.1 |

CC(=O)OCC#CCBr:

| bond | radicals formed | bond dissociation enthalpy (kcal/mol) |
| --- | --- | --- |
| C-C | [CH3] (methyl radical) + O=[C]OCC#CCBr | 94.8 |
| C-O | C[C]=O (acetyl radical) + [O]CC#CCBr | 100.1 |
| C-O | CC([O])=O + [CH2]C#CCBr | 73.7 |
| C-C | [CH2]OC(C)=O + [C]#CCBr | 122.0 |
| C-C | [C]#CCOC(C)=O + [CH2]Br | 122.4 |
| C-Br | [CH2]C#CCOC(C)=O + [Br] (bromine atom) | 56.8 |
| C-H | [CH2]C(=O)OCC#CCBr + [H] (hydrogen atom) | 98.6 |
| C-H | CC(=O)O[CH]C#CCBr + [H] (hydrogen atom) | 86.4 |
| C-H | CC(=O)OCC#C[CH]Br + [H] (hydrogen atom) | 88.2 |

CCCOC(=O)CC#N:

| bond | radicals formed | bond dissociation enthalpy (kcal/mol) |
| --- | --- | --- |
| C-C | [CH3] (methyl radical) + [CH2]COC(=O)CC#N | 91.3 |
| C-C | [CH2]C (ethyl radical) + [CH2]OC(=O)CC#N | 90.7 |
| C-O | [CH2]CC + N#CCC([O])=O | 92.8 |
| C-O | CCC[O] + N#CC[C]=O | 101.6 |
| C-C | CCCO[C]=O + [CH2]C#N | 83.0 |
| C-C | [CH2]C(=O)OCCC + [C]#N | 113.7 |
| C-H | [CH2]CCOC(=O)CC#N + [H] (hydrogen atom) | 102.0 |
| C-H | C[CH]COC(=O)CC#N + [H] (hydrogen atom) | 99.5 |
| C-H | CC[CH]OC(=O)CC#N + [H] (hydrogen atom) | 98.9 |
| C-H | CCCOC(=O)[CH]C#N + [H] (hydrogen atom) | 91.3 |